## Computed enthalpies of isomers of C11H13NO3 (gas phase, 298.15 K, from a machine-learned potential, ±0.7 kcal/mol)

isomer,enthalpy above the lowest of these (kcal/mol)
NC(=O)COC(=O)CCc1ccccc1,0.0
CC(=O)c1cccc(C(=O)NCCO)c1,12.1
CC(=O)NCC(=O)c1cccc(CO)c1,13.8
Nc1ccc([C@H]2C(=O)OC[C@@H]2CO)cc1,15.7
Nc1ccc(CC(=O)C[C@H](O)C=O)cc1,26.7
C=C(C)N(C(=O)O)c1ccc(OC)cc1,28.8